## Geometry, calculated (isolated molecules, Å, at the energy minimum)

48
C14H27N3O4
H -0.42 -0.49 3.84
H -0.48 1.43 0.09
C -2.50 -0.86 -3.55
H -2.89 -1.72 -4.08
H 3.55 1.84 1.57
C 1.84 1.26 0.68
C 0.97 -0.45 -1.31
C -1.05 1.28 4.16
H -1.09 -1.50 0.20
H 3.28 -2.16 0.85
H 2.77 0.30 -2.25
H -1.30 2.44 2.34
H -1.67 -0.46 -4.12
H 0.95 2.51 2.24
H -2.16 0.88 2.38
H 2.33 -1.35 -2.72
H -1.91 1.70 4.67
H -4.02 -1.09 -1.38
O 3.20 -1.10 -0.85
H 2.05 -2.71 -0.32
O 4.00 1.43 -0.26
H 0.01 1.35 -2.06
C -1.23 1.38 2.65
N -0.13 0.69 2.00
O 1.56 -1.11 0.87
C -0.13 0.26 -2.08
C -1.51 -0.14 -1.47
C 1.14 1.45 2.05
H -0.17 1.84 4.47
H 1.66 2.12 0.02
H -2.96 -2.28 -0.59
H -2.34 -0.31 0.53
C -0.31 0.45 0.58
H -0.09 -0.04 -3.13
H 1.78 1.06 2.84
C -3.23 -1.84 -1.54
C -1.38 -0.46 0.04
C 2.53 -1.84 0.14
O -0.94 -0.08 4.54
N 3.26 1.11 0.93
H -3.64 -2.63 -2.17
H 4.24 0.55 -0.56
H -2.18 0.73 -1.56
H 0.57 -1.46 -1.19
C 2.34 -0.63 -1.90
C 1.08 0.02 0.14
H -3.28 -0.09 -3.50
N -2.07 -1.27 -2.22

Structure: CN(C)[C@@H]1C[C@H]2COCO[C@@]23[C@H](NO)CN(CCO)[C@@H]3C1

48
C15H25N5O2S
C 1.28 0.43 3.20
C -1.04 -2.44 0.46
H -1.61 0.91 -1.94
C -1.34 3.33 -2.76
H 2.54 -0.82 0.66
H -0.31 -1.65 3.72
C 1.81 -2.17 -2.54
C -0.29 1.43 -0.33
N -1.05 4.40 -4.62
N -0.37 2.66 -3.44
H -1.37 -1.96 -0.45
C -0.45 -2.25 2.83
H -1.85 -3.10 0.80
C -2.05 -0.67 1.85
O 1.24 -1.66 -1.32
O 0.73 0.20 -2.47
C 0.45 -0.51 1.10
H -2.39 -0.11 0.98
H 1.05 -2.22 -3.31
H -1.96 0.03 2.68
H 1.77 -2.28 1.23
H -2.82 -1.40 2.10
H 2.18 -3.16 -2.29
H 0.46 3.11 -5.38
H 0.47 0.15 3.87
H -0.17 -3.06 0.24
H 1.68 1.15 1.30
H 2.06 -1.60 3.52
H 0.40 -2.91 2.71
C 2.18 -0.78 2.82
C 0.79 0.81 1.82
C -1.61 1.59 -1.09
H -1.32 -2.89 3.02
H -2.44 1.32 -0.44
C 0.73 -0.44 -1.42
N 0.19 0.02 -0.26
S -0.44 2.04 1.39
C -0.23 3.38 -4.60
H 0.47 2.02 -0.83
H 1.84 1.23 3.67
C -0.75 -1.42 1.57
H 3.23 -0.49 2.85
C 1.80 -1.21 1.36
H 0.11 1.81 -3.16
N -1.77 4.37 -3.44
H -2.65 3.40 -1.28
H 2.62 -1.53 -2.88
N -1.77 2.96 -1.50

Structure: COC(=O)N1[C@@H](CNc2nnc[nH]2)S[C@H]2CCC[C@@]21C(C)(C)C

15
C5H7NOS
H -2.71 -0.32 2.20
C 0.29 0.08 -1.07
O -1.79 1.62 0.85
H -0.79 0.12 -1.14
H -1.30 -1.32 1.74
H 2.00 0.57 0.19
C 0.91 0.50 0.18
C 0.99 -0.32 -2.14
H -1.21 -0.31 3.17
N 0.31 0.80 1.26
C -1.10 0.77 1.34
S 2.74 -0.43 -2.20
H 0.48 -0.60 -3.05
C -1.63 -0.37 2.17
H 2.80 -0.77 -3.49

Structure: CC(=O)/N=C\C=C/S

30
C15H13NO
C -0.82 1.25 -0.36
C 1.54 -3.33 1.97
C 0.58 -0.51 -0.33
N -0.26 0.28 0.43
C -0.32 1.08 -1.67
H 4.04 -3.57 -0.30
C 0.57 -0.04 -1.62
C 2.46 -2.13 -0.36
C -2.14 2.45 1.41
C -2.12 3.11 -1.04
H 1.18 -3.80 2.88
H -2.96 3.18 1.46
C 3.14 -3.20 0.19
C -1.71 2.27 -0.01
H -0.06 -1.92 1.91
C -1.64 2.95 -2.35
H -0.51 0.14 1.39
C 2.69 -3.81 1.36
C 0.85 -2.26 1.43
H 2.83 -1.64 -1.25
H -1.32 2.83 2.01
H 1.12 -0.47 -2.44
H -0.38 1.85 -3.69
H -3.23 0.85 1.52
C 1.30 -1.64 0.26
H -2.81 3.91 -0.82
H -1.99 3.63 -3.12
O -2.52 1.23 2.04
C -0.74 1.95 -2.68
H 3.23 -4.64 1.78

Structure: OCc1cccc2cc(-c3ccccc3)[nH]c12